Conformers (computed, isolated molecules, atoms numbered as in the SMILES, hydrogens last, machine-learned potential, ±0.1 kcal/mol)

Cc1ccc([C@@H]2C=C(c3ccc(F)cc3)C2)cc1

conformer,shape,energy above the lowest (kcal/mol)
1,C4-C5-C6-C7 40°; C7-C8-C9-C10 -175°,0.00
2,C4-C5-C6-C7 47°; C7-C8-C9-C10 -1°,0.03
3,C4-C5-C6-C7 41°; C7-C8-C9-C10 3°,0.03

ClC1=C[C@@H](Oc2ccccc2)C1

conformer,shape,energy above the lowest (kcal/mol)
1,C3-C4-O5-C6 175°; C4-O5-C6-C7 -4°,0.00
2,C3-C4-O5-C6 -76°; C4-O5-C6-C7 -180°,0.23
3,C3-C4-O5-C6 45°; C4-O5-C6-C7 -84°,2.81

Cl[C@@H]1C=C(C2CC2)C1

conformer,shape,energy above the lowest (kcal/mol)
1,C3-C4-C5-C6 4°,0.00
2,C3-C4-C5-C6 -74°,0.08